## Tautomeric equilibria, calculated (gas phase, 298.15 K, ±0.014 to 0.03 eV)

tautomer A: tautomer B | ΔH (A to B) (eV) | ΔG (A to B) (eV)
- CNC(=O)CC=O: CN=C(O)C=CO | 0.671 | 0.714
- CNC(=O)CC=O: CNC(O)=CC=O | 0.134 | 0.193
- CNC(=O)CC=O: CNC(=O)C=CO | -0.096 | -0.059
- CNC(=O)CC=O: CN=C(O)CC=O | 0.615 | 0.631
- CSCNC(=O)CCN: CSCN=C(O)CCN | 0.553 | 0.567
- CSCNC(=O)CCN: CSCNC(O)=CCN | 0.940 | 0.950
- N#CCC(C(=O)O)C(=O)O: N#CCC(C(=O)O)=C(O)O | 0.244 | 0.298
- CC(=O)c1nc(F)co1: C=C(O)c1nc(F)co1 | 0.323 | 0.365
- O=C(O)CCC(=S)OCc1ccc(Cl)cc1: OC(O)=CCC(=S)OCc1ccc(Cl)cc1 | 1.016 | 1.017
- O=C(O)CCC(=S)OCc1ccc(Cl)cc1: OC(O)=CC=C(S)OCc1ccc(Cl)cc1 | 1.497 | 1.492
- O=C(O)CCC(=S)OCc1ccc(Cl)cc1: O=C(O)CC=C(S)OCc1ccc(Cl)cc1 | 0.583 | 0.564
- CC(=O)C1CCN(c2ccccc2)C(=O)C1: C=C(O)C1C=C(O)N(c2ccccc2)CC1 | 1.304 | 1.342
- CC(=O)C1CCN(c2ccccc2)C(=O)C1: CC(=O)C1C=C(O)N(c2ccccc2)CC1 | 0.798 | 0.808
- CC(=O)C1CCN(c2ccccc2)C(=O)C1: CC(O)=C1C=C(O)N(c2ccccc2)CC1 | 1.104 | 1.112
- CC(=O)C1CCN(c2ccccc2)C(=O)C1: C=C(O)C1CCN(c2ccccc2)C(=O)C1 | 0.477 | 0.501
- C=CC(N)C(=O)NCc1ccccc1: C=CC(N)=C(O)NCc1ccccc1 | 0.705 | 0.718
- C=CC(N)C(=O)NCc1ccccc1: C=CC(N)C(O)=NCc1ccccc1 | 0.618 | 0.621
- C=CC(N)C(=O)NCc1ccccc1: C=CC(=N)C(O)NCc1ccccc1 | 0.995 | 0.998
- CC(C)c1ccc(S)s1: CC(C)C1=CCC(=S)S1 | 0.363 | 0.371